## Effects of one substituent (calculated, isolated molecules, 298.15 K, machine-learned potential, ±0.6 kcal/mol)

### Bond dissociation enthalpy

substituent,molecule,product,bond dissociation enthalpy (kcal/mol)
dimethylamino,CN(C)c1ccc2ccc(Br)cc2n1,CN(C)c1ccc2ccc(Br)[c]c2n1 + [H],115.8
amino,Nc1ccc2ccc(Br)cc2n1,Nc1ccc2ccc(Br)[c]c2n1 + [H],115.9
methoxy,COc1ccc2ccc(Br)cc2n1,COc1ccc2ccc(Br)[c]c2n1 + [H],116.0
acetamido,CC(=O)Nc1ccc2ccc(Br)cc2n1,CC(=O)Nc1ccc2ccc(Br)[c]c2n1 + [H],116.0
cyclopropyl,Brc1ccc2ccc(C3CC3)nc2c1,Brc1[c]c2nc(C3CC3)ccc2cc1 + [H],116.0
methylthio,CSc1ccc2ccc(Br)cc2n1,CSc1ccc2ccc(Br)[c]c2n1 + [H],116.0
tert-butyl,CC(C)(C)c1ccc2ccc(Br)cc2n1,CC(C)(C)c1ccc2ccc(Br)[c]c2n1 + [H],116.0
aminomethyl,NCc1ccc2ccc(Br)cc2n1,NCc1ccc2ccc(Br)[c]c2n1 + [H],116.0
benzyl,Brc1ccc2ccc(Cc3ccccc3)nc2c1,Brc1[c]c2nc(Cc3ccccc3)ccc2cc1 + [H],116.0
carbamoyl,NC(=O)c1ccc2ccc(Br)cc2n1,NC(=O)c1ccc2ccc(Br)[c]c2n1 + [H],116.0
isopropyl,CC(C)c1ccc2ccc(Br)cc2n1,CC(C)c1ccc2ccc(Br)[c]c2n1 + [H],116.0
ethyl,CCc1ccc2ccc(Br)cc2n1,CCc1ccc2ccc(Br)[c]c2n1 + [H],116.1
phenyl,Brc1ccc2ccc(-c3ccccc3)nc2c1,Brc1[c]c2nc(-c3ccccc3)ccc2cc1 + [H],116.1
methyl,Cc1ccc2ccc(Br)cc2n1,Cc1ccc2ccc(Br)[c]c2n1 + [H],116.1
hydroxy,Oc1ccc2ccc(Br)cc2n1,Oc1ccc2ccc(Br)[c]c2n1 + [H],116.1
vinyl,C=Cc1ccc2ccc(Br)cc2n1,C=Cc1ccc2ccc(Br)[c]c2n1 + [H],116.1
hydroxymethyl,OCc1ccc2ccc(Br)cc2n1,OCc1ccc2ccc(Br)[c]c2n1 + [H],116.2
acetyl,CC(=O)c1ccc2ccc(Br)cc2n1,CC(=O)c1ccc2ccc(Br)[c]c2n1 + [H],116.2
H,Brc1ccc2cccnc2c1,Brc1[c]c2ncccc2cc1 + [H],116.2
mercapto,Sc1ccc2ccc(Br)cc2n1,Sc1ccc2ccc(Br)[c]c2n1 + [H],116.2
carboxy,O=C(O)c1ccc2ccc(Br)cc2n1,O=C(O)c1ccc2ccc(Br)[c]c2n1 + [H],116.3
acetoxy,CC(=O)Oc1ccc2ccc(Br)cc2n1,CC(=O)Oc1ccc2ccc(Br)[c]c2n1 + [H],116.3
formyl,O=Cc1ccc2ccc(Br)cc2n1,O=Cc1ccc2ccc(Br)[c]c2n1 + [H],116.3
ethynyl,C#Cc1ccc2ccc(Br)cc2n1,C#Cc1ccc2ccc(Br)[c]c2n1 + [H],116.4
methylsulfonyl,CS(=O)(=O)c1ccc2ccc(Br)cc2n1,CS(=O)(=O)c1ccc2ccc(Br)[c]c2n1 + [H],116.4
methoxycarbonyl,COC(=O)c1ccc2ccc(Br)cc2n1,COC(=O)c1ccc2ccc(Br)[c]c2n1 + [H],116.4
fluoro,Fc1ccc2ccc(Br)cc2n1,Fc1ccc2ccc(Br)[c]c2n1 + [H],116.4
chloro,Clc1ccc2ccc(Br)cc2n1,Clc1ccc2ccc(Br)[c]c2n1 + [H],116.5
bromo,Brc1ccc2ccc(Br)nc2c1,Brc1[c]c2nc(Br)ccc2cc1 + [H],116.5
trifluoromethyl,FC(F)(F)c1ccc2ccc(Br)cc2n1,FC(F)(F)c1ccc2ccc(Br)[c]c2n1 + [H],116.6
cyano,N#Cc1ccc2ccc(Br)cc2n1,N#Cc1ccc2ccc(Br)[c]c2n1 + [H],116.7
nitro,O=[N+]([O-])c1ccc2ccc(Br)cc2n1,O=[N+]([O-])c1ccc2ccc(Br)[c]c2n1 + [H],116.8

### Deprotonation enthalpy

substituent,molecule,product,deprotonation enthalpy (kcal/mol)
nitro,O=C1CC([N+](=O)[O-])CCN1C1CC1,O=C1[CH-]C([N+](=O)[O-])CCN1C1CC1,355.3
methylsulfonyl,CS(=O)(=O)C1CCN(C2CC2)C(=O)C1,CS(=O)(=O)C1[CH-]C(=O)N(C2CC2)CC1,355.7
carboxy,O=C(O)C1CCN(C2CC2)C(=O)C1,O=C(O)C1[CH-]C(=O)N(C2CC2)CC1,360.2
cyano,N#CC1CCN(C2CC2)C(=O)C1,N#CC1[CH-]C(=O)N(C2CC2)CC1,361.6
fluoro,O=C1CC(F)CCN1C1CC1,O=C1[CH-]C(F)CCN1C1CC1,361.7
carbamoyl,NC(=O)C1CCN(C2CC2)C(=O)C1,NC(=O)C1[CH-]C(=O)N(C2CC2)CC1,362.2
trifluoromethyl,O=C1CC(C(F)(F)F)CCN1C1CC1,O=C1[CH-]C(C(F)(F)F)CCN1C1CC1,362.4
formyl,O=CC1CCN(C2CC2)C(=O)C1,O=CC1[CH-]C(=O)N(C2CC2)CC1,362.5
mercapto,O=C1CC(S)CCN1C1CC1,O=C1[CH-]C(S)CCN1C1CC1,363.6
hydroxy,O=C1CC(O)CCN1C1CC1,O=C1[CH-]C(O)CCN1C1CC1,363.7
acetamido,CC(=O)NC1CCN(C2CC2)C(=O)C1,CC(=O)NC1[CH-]C(=O)N(C2CC2)CC1,364.1
acetyl,CC(=O)C1CCN(C2CC2)C(=O)C1,CC(=O)C1[CH-]C(=O)N(C2CC2)CC1,365.1
methylthio,CSC1CCN(C2CC2)C(=O)C1,CSC1[CH-]C(=O)N(C2CC2)CC1,365.1
methoxycarbonyl,COC(=O)C1CCN(C2CC2)C(=O)C1,COC(=O)C1[CH-]C(=O)N(C2CC2)CC1,367.8
hydroxymethyl,O=C1CC(CO)CCN1C1CC1,O=C1[CH-]C(CO)CCN1C1CC1,368.1
methoxy,COC1CCN(C2CC2)C(=O)C1,COC1[CH-]C(=O)N(C2CC2)CC1,368.4
phenyl,O=C1CC(c2ccccc2)CCN1C1CC1,O=C1[CH-]C(c2ccccc2)CCN1C1CC1,369.2
ethynyl,C#CC1CCN(C2CC2)C(=O)C1,C#CC1[CH-]C(=O)N(C2CC2)CC1,370.2
dimethylamino,CN(C)C1CCN(C2CC2)C(=O)C1,CN(C)C1[CH-]C(=O)N(C2CC2)CC1,370.6
amino,NC1CCN(C2CC2)C(=O)C1,NC1[CH-]C(=O)N(C2CC2)CC1,370.6
vinyl,C=CC1CCN(C2CC2)C(=O)C1,C=CC1[CH-]C(=O)N(C2CC2)CC1,370.9
benzyl,O=C1CC(Cc2ccccc2)CCN1C1CC1,O=C1[CH-]C(Cc2ccccc2)CCN1C1CC1,371.1
tert-butyl,CC(C)(C)C1CCN(C2CC2)C(=O)C1,CC(C)(C)C1[CH-]C(=O)N(C2CC2)CC1,371.8
isopropyl,CC(C)C1CCN(C2CC2)C(=O)C1,CC(C)C1[CH-]C(=O)N(C2CC2)CC1,372.8
cyclopropyl,O=C1CC(C2CC2)CCN1C1CC1,O=C1[CH-]C(C2CC2)CCN1C1CC1,372.9
ethyl,CCC1CCN(C2CC2)C(=O)C1,CCC1[CH-]C(=O)N(C2CC2)CC1,373.3
aminomethyl,NCC1CCN(C2CC2)C(=O)C1,NCC1[CH-]C(=O)N(C2CC2)CC1,373.4
methyl,CC1CCN(C2CC2)C(=O)C1,CC1[CH-]C(=O)N(C2CC2)CC1,374.0
H,O=C1CCCCN1C1CC1,O=C1[CH-]CCCN1C1CC1,377.3

### Imine formation with methylamine with CN

substituent,molecule,product,reaction enthalpy (kcal/mol)
acetamido,CC(=O)NC(C=O)CC#N,CN=CC(CC#N)NC(C)=O + O,-7.8
phenoxy,N#CCC(C=O)Oc1ccccc1,CN=CC(CC#N)Oc1ccccc1 + O,-7.7
4-pyridyl,N#CCC(C=O)c1ccncc1,CN=CC(CC#N)c1ccncc1 + O,-6.7
vinyl,C=CC(C=O)CC#N,C=CC(C=NC)CC#N + O,-6.2
H,N#CCCC=O,CN=CCCC#N + O,-6.0
trimethylsilyl,C[Si](C)(C)C(C=O)CC#N,CN=CC(CC#N)[Si](C)(C)C + O,-4.3